Geometry, computed (gas phase, Å, at the energy minimum):

19
C6H11FSi
H -1.332 0.601 0.585
H 1.135 -1.014 2.726
H 0.124 1.124 3.224
Si -0.045 -0.158 2.510
H -1.233 -0.853 3.051
H 0.695 -1.566 -0.104
C 0.716 1.183 -1.378
C -0.312 -1.144 -0.141
C 0.651 1.160 0.115
C -0.336 0.150 0.676
C 0.087 0.289 -2.144
H -0.506 -1.752 -2.206
H -0.988 -1.884 0.291
H 0.137 0.392 -3.221
H -1.760 -0.660 -1.668
F 1.940 0.865 0.608
H 0.422 2.157 0.494
H 1.293 1.981 -1.827
C -0.688 -0.870 -1.591

Structure: F[C@H]1C=CCC[C@H]1[SiH3]

19
C6H11FSi
H -0.426 2.804 -0.173
C -0.722 0.929 0.954
H -1.800 1.102 0.971
Si -1.537 -1.388 -0.457
H -0.652 -1.022 1.752
C 1.084 -0.733 0.500
H 1.342 -1.792 0.462
H -2.943 -1.198 -0.047
H -1.369 -0.847 -1.820
H 1.657 -0.288 1.317
C 1.468 -0.046 -0.806
H -1.226 -2.832 -0.477
H 1.121 -0.627 -1.667
C 0.896 1.337 -0.889
H 1.305 2.001 -1.641
C -0.408 -0.548 0.796
F -0.267 1.359 2.216
C -0.076 1.783 -0.091
H 2.553 0.006 -0.899

Structure: F[C@H]1C=CCC[C@@H]1[SiH3]

27
C12H12N2O
N 2.428 -0.354 -2.707
C -3.916 2.738 -0.480
H -0.716 -0.068 -2.196
H -0.112 -1.996 0.796
H 2.762 -2.153 -0.108
C -1.238 0.298 -1.322
H 0.403 -1.693 -0.858
C 2.554 -1.652 0.843
H 2.697 -3.284 1.898
O 2.065 -2.571 1.806
C 1.489 -0.591 0.637
H 1.282 -0.134 1.608
H -2.479 1.649 -2.443
N -4.737 3.548 -0.591
C 2.014 0.526 -0.274
H -3.110 1.607 1.793
C -1.592 0.276 1.055
C -0.907 -0.206 -0.063
C 2.261 0.054 -1.638
C -2.580 1.240 0.926
C 0.195 -1.214 0.101
C -2.226 1.263 -1.466
H -1.353 -0.115 2.036
H 3.478 -1.181 1.192
H 1.290 1.338 -0.327
H 2.942 0.938 0.123
C -2.898 1.738 -0.340

Structure: N#CC[C@H](CO)Cc1ccc(C#N)cc1

20
C6H10ClNO2
C 1.251 -0.738 -0.343
C -1.240 1.430 0.577
N -0.376 0.508 0.763
H 2.375 -3.161 0.272
H 0.595 -1.774 1.399
H 3.554 -1.889 0.593
O 0.273 0.207 -0.463
C -1.580 2.112 -0.708
C 1.510 -1.323 1.020
H -3.503 1.130 -0.959
C 2.628 -2.339 0.933
H -0.671 2.259 -1.287
Cl 2.935 -3.032 2.549
H -2.161 0.317 -1.768
H 1.758 -0.524 1.716
C -2.583 1.288 -1.519
O 1.843 -1.045 -1.338
H -2.833 1.802 -2.444
H -2.000 3.090 -0.479
H -1.774 1.682 1.486

Structure: CC/C=N\OC(=O)CCCl

22
C8H12Cl2
C -0.537 -1.771 0.136
C 0.566 0.458 0.432
H -0.030 0.623 1.332
H -1.077 0.621 -0.957
H -1.928 -2.889 -0.983
H 1.827 -2.693 1.141
C -0.417 2.583 -0.451
C 0.771 -1.044 0.224
H 1.309 -1.188 -0.717
C -0.976 -2.380 -0.965
Cl 0.990 -1.464 2.948
H 2.635 -1.121 1.318
H 1.531 0.946 0.588
H -1.806 4.149 -0.220
H -1.145 -1.777 1.035
C -1.641 3.105 -0.444
Cl 0.855 1.015 -2.219
C -0.152 1.142 -0.719
C 1.675 -1.629 1.300
H -2.509 2.497 -0.662
H -0.391 -2.381 -1.876
H 0.450 3.199 -0.242

Structure: C=C[C@H](CCl)C[C@H](Cl)C=C